Enthalpies of homolysis, computed (gas phase, 298.15 K, ±2 kJ/mol)

CSN1CCC(C(C)(C)C)CC1:

{"bond": "C-H", "radicals_formed": "[CH2]C(C)(C)C1CCN(SC)CC1 + hydrogen atom, [H]", "enthalpy_of_homolysis_kj_per_mol": 425.3}
{"bond": "C-H", "radicals_formed": "CSN1C[CH]C(C(C)(C)C)CC1 + hydrogen atom, [H]", "enthalpy_of_homolysis_kj_per_mol": 418.4}
{"bond": "C-H", "radicals_formed": "CSN1CC[C](C(C)(C)C)CC1 + hydrogen atom, [H]", "enthalpy_of_homolysis_kj_per_mol": 408.5}
{"bond": "C-H", "radicals_formed": "[CH2]SN1CCC(C(C)(C)C)CC1 + hydrogen atom, [H]", "enthalpy_of_homolysis_kj_per_mol": 393.2}
{"bond": "C-H", "radicals_formed": "CSN1[CH]CC(C(C)(C)C)CC1 + hydrogen atom, [H]", "enthalpy_of_homolysis_kj_per_mol": 388.3}
{"bond": "C-C", "radicals_formed": "CSN1CCC([C](C)C)CC1 + methyl radical, [CH3]", "enthalpy_of_homolysis_kj_per_mol": 358.9}
{"bond": "C-C", "radicals_formed": "CSN1CC[CH]CC1 + tert-butyl radical, C[C](C)C", "enthalpy_of_homolysis_kj_per_mol": 350.9}
{"bond": "N-S", "radicals_formed": "C[S] + CC(C)(C)C1CC[N]CC1", "enthalpy_of_homolysis_kj_per_mol": 261.1}
{"bond": "C-S", "radicals_formed": "methyl radical, [CH3] + CC(C)(C)C1CCN([S])CC1", "enthalpy_of_homolysis_kj_per_mol": 241.4}

CSN1CCC(C(C)=O)CC1:

{"bond": "C-H", "radicals_formed": "CSN1C[CH]C(C(C)=O)CC1 + hydrogen atom, [H]", "enthalpy_of_homolysis_kj_per_mol": 421.8}
{"bond": "C-H", "radicals_formed": "[CH2]C(=O)C1CCN(SC)CC1 + hydrogen atom, [H]", "enthalpy_of_homolysis_kj_per_mol": 401.8}
{"bond": "C-H", "radicals_formed": "[CH2]SN1CCC(C(C)=O)CC1 + hydrogen atom, [H]", "enthalpy_of_homolysis_kj_per_mol": 393.6}
{"bond": "C-H", "radicals_formed": "CSN1[CH]CC(C(C)=O)CC1 + hydrogen atom, [H]", "enthalpy_of_homolysis_kj_per_mol": 387.2}
{"bond": "C-H", "radicals_formed": "CSN1CC[C](C(C)=O)CC1 + hydrogen atom, [H]", "enthalpy_of_homolysis_kj_per_mol": 372.2}
{"bond": "C-C", "radicals_formed": "CSN1CCC([C]=O)CC1 + methyl radical, [CH3]", "enthalpy_of_homolysis_kj_per_mol": 351.7}
{"bond": "C-C", "radicals_formed": "CSN1CC[CH]CC1 + acetyl radical, C[C]=O", "enthalpy_of_homolysis_kj_per_mol": 344.3}
{"bond": "N-S", "radicals_formed": "C[S] + CC(=O)C1CC[N]CC1", "enthalpy_of_homolysis_kj_per_mol": 261.9}
{"bond": "C-S", "radicals_formed": "methyl radical, [CH3] + CC(=O)C1CCN([S])CC1", "enthalpy_of_homolysis_kj_per_mol": 243.5}

CSN1CCC(C(C)C)CC1:

{"bond": "C-H", "radicals_formed": "[CH2]C(C)C1CCN(SC)CC1 + hydrogen atom, [H]", "enthalpy_of_homolysis_kj_per_mol": 424.8}
{"bond": "C-H", "radicals_formed": "CSN1C[CH]C(C(C)C)CC1 + hydrogen atom, [H]", "enthalpy_of_homolysis_kj_per_mol": 419.1}
{"bond": "C-H", "radicals_formed": "CSN1CC[C](C(C)C)CC1 + hydrogen atom, [H]", "enthalpy_of_homolysis_kj_per_mol": 407.6}
{"bond": "C-H", "radicals_formed": "CSN1CCC([C](C)C)CC1 + hydrogen atom, [H]", "enthalpy_of_homolysis_kj_per_mol": 404.3}
{"bond": "C-H", "radicals_formed": "CSN1[CH]CC(C(C)C)CC1 + hydrogen atom, [H]", "enthalpy_of_homolysis_kj_per_mol": 395.4}
{"bond": "C-H", "radicals_formed": "[CH2]SN1CCC(C(C)C)CC1 + hydrogen atom, [H]", "enthalpy_of_homolysis_kj_per_mol": 393.3}
{"bond": "C-C", "radicals_formed": "C[CH]C1CCN(SC)CC1 + methyl radical, [CH3]", "enthalpy_of_homolysis_kj_per_mol": 365.2}
{"bond": "C-C", "radicals_formed": "CSN1CC[CH]CC1 + isopropyl radical, C[CH]C", "enthalpy_of_homolysis_kj_per_mol": 360.7}
{"bond": "N-S", "radicals_formed": "C[S] + CC(C)C1CC[N]CC1", "enthalpy_of_homolysis_kj_per_mol": 260.8}
{"bond": "C-S", "radicals_formed": "methyl radical, [CH3] + CC(C)C1CCN([S])CC1", "enthalpy_of_homolysis_kj_per_mol": 241.6}

CSN1CCC(C)CC1:

{"bond": "C-H", "radicals_formed": "[CH2]C1CCN(SC)CC1 + hydrogen atom, [H]", "enthalpy_of_homolysis_kj_per_mol": 426.4}
{"bond": "C-H", "radicals_formed": "CSN1C[CH]C(C)CC1 + hydrogen atom, [H]", "enthalpy_of_homolysis_kj_per_mol": 421.2}
{"bond": "C-H", "radicals_formed": "CSN1CC[C](C)CC1 + hydrogen atom, [H]", "enthalpy_of_homolysis_kj_per_mol": 408.1}
{"bond": "C-H", "radicals_formed": "[CH2]SN1CCC(C)CC1 + hydrogen atom, [H]", "enthalpy_of_homolysis_kj_per_mol": 393.3}
{"bond": "C-H", "radicals_formed": "CSN1[CH]CC(C)CC1 + hydrogen atom, [H]", "enthalpy_of_homolysis_kj_per_mol": 388.5}
{"bond": "C-C", "radicals_formed": "CSN1CC[CH]CC1 + methyl radical, [CH3]", "enthalpy_of_homolysis_kj_per_mol": 375.3}
{"bond": "N-S", "radicals_formed": "C[S] + CC1CC[N]CC1", "enthalpy_of_homolysis_kj_per_mol": 261.0}
{"bond": "C-S", "radicals_formed": "methyl radical, [CH3] + CC1CCN([S])CC1", "enthalpy_of_homolysis_kj_per_mol": 241.4}